Distorted molecules: calculated positions (Å), relaxed positions (Å), forces (kcal/mol/Å, ±0.2) and work on the way back, half of force times distance (kcal/mol); atoms in the order of the SMILES, hydrogens last

**OB(O)/C=C\C=N\B(O)O**

{"atoms": ["O", "B", "O", "C", "C", "C", "N", "B", "O", "O", "H", "H", "H", "H", "H", "H", "H"],
 "positions": [[0.199, 3.162, -1.862], [0.132, 2.015, -1.126], [0.107, 0.879, -1.871], [0.229, 2.132, 0.42], [0.237, 1.195, 1.362], [0.071, -0.238, 1.247], [-0.033, -0.936, 0.128], [-0.154, -2.344, 0.141], [-0.001, -2.992, 1.342], [-0.523, -3.075, -0.845], [0.204, 3.021, -2.804], [-0.015, 0.074, -1.256], [0.291, 3.131, 0.82], [0.281, 1.537, 2.411], [0.032, -0.915, 2.249], [-0.146, -4.075, 1.302], [-0.643, -2.512, -1.745]],
 "relaxed_positions": [[0.165, 3.168, -1.844], [0.139, 1.975, -1.177], [0.043, 0.816, -1.855], [0.231, 2.109, 0.393], [0.183, 1.184, 1.376], [0.031, -0.269, 1.26], [-0.029, -0.927, 0.164], [-0.187, -2.385, 0.221], [0.018, -3.057, 1.384], [-0.537, -3.07, -0.9], [0.11, 3.031, -2.793], [0.03, 0.062, -1.217], [0.347, 3.13, 0.745], [0.257, 1.524, 2.403], [-0.031, -0.797, 2.215], [-0.122, -3.999, 1.284], [-0.647, -2.496, -1.66]],
 "forces": [[-0.7, 21.7, 20.0], [10.6, -10.1, -41.9], [-12.0, -26.4, 31.3], [-4.4, 14.1, -10.9], [-7.5, -7.5, 40.0], [-4.4, -89.4, 0.5], [11.2, 81.6, 27.1], [5.4, -6.2, 91.3], [-3.8, -99.4, 12.3], [-32.0, 5.4, -162.4], [-1.2, -7.0, -3.7], [8.9, 20.7, -13.9], [2.1, 7.0, -2.0], [2.3, -6.8, -13.0], [3.1, 44.7, -46.8], [12.8, 105.8, -3.0], [9.6, -48.0, 75.1]],
 "work": [[0.3], [1.3], [1.5], [0.0], [0.5], [1.5], [0.9], [3.7], [3.5], [4.7], [0.0], [-0.2], [0.1], [0.1], [3.3], [4.2], [2.8]]}

Sum of the work: 28.1 kcal/mol. Energy above the relaxed shape: 29.7 kcal/mol

**O=[N+]([O-])[C@H]1CC[C@H](c2ccco2)C1**

{"atoms": ["O", "N", "O", "C", "C", "C", "C", "C", "C", "C", "C", "O", "C", "H", "H", "H", "H", "H", "H", "H", "H", "H", "H", "H"],
 "positions": [[1.756, -2.846, -2.793], [0.907, -2.269, -2.13], [-0.178, -2.74, -1.818], [1.212, -0.875, -1.668], [0.222, 0.115, -2.321], [-0.396, 0.894, -1.157], [-0.387, -0.11, 0.001], [-0.625, 0.483, 1.339], [-1.394, 0.406, 2.312], [-1.25, 1.162, 3.376], [-0.159, 1.859, 2.98], [0.24, 1.461, 1.741], [0.992, -0.764, -0.156], [2.242, -0.717, -1.963], [0.723, 0.752, -3.045], [-0.549, -0.449, -2.843], [-1.394, 1.264, -1.384], [0.228, 1.748, -0.889], [-1.157, -0.863, -0.17], [-2.355, -0.453, 2.251], [-1.772, 1.272, 4.31], [0.43, 2.631, 3.439], [1.75, -0.094, 0.251], [1.076, -1.723, 0.351]],
 "relaxed_positions": [[1.756, -2.846, -2.793], [0.907, -2.269, -2.13], [-0.178, -2.74, -1.818], [1.212, -0.875, -1.668], [0.222, 0.115, -2.321], [-0.396, 0.894, -1.157], [-0.387, -0.11, 0.001], [-0.625, 0.483, 1.339], [-1.555, 0.263, 2.303], [-1.25, 1.162, 3.376], [-0.159, 1.859, 2.98], [0.24, 1.461, 1.741], [0.992, -0.764, -0.156], [2.242, -0.717, -1.963], [0.723, 0.752, -3.045], [-0.549, -0.449, -2.843], [-1.394, 1.264, -1.384], [0.228, 1.748, -0.889], [-1.157, -0.863, -0.17], [-2.355, -0.453, 2.251], [-1.772, 1.272, 4.31], [0.43, 2.631, 3.439], [1.75, -0.094, 0.251], [1.076, -1.723, 0.351]],
 "forces": [[-0.2, 0.3, 0.3], [0.4, -0.5, -0.6], [0.1, 0.3, 0.2], [-0.7, -0.4, 0.5], [-0.2, -0.4, 0.5], [0.0, 0.6, 1.0], [-5.6, -3.2, 1.7], [112.6, 35.4, -102.4], [-277.7, -223.3, 23.4], [45.1, 81.7, 72.3], [23.3, 22.5, 4.8], [38.9, 33.2, 0.3], [0.3, 0.1, 1.5], [0.2, 0.2, -0.1], [0.0, 0.4, -0.2], [0.2, 0.1, 0.2], [-0.1, 0.1, -0.1], [-0.2, -0.2, -0.1], [0.1, 0.0, 0.0], [64.4, 57.4, 3.8], [-2.8, -5.3, -4.9], [2.1, 0.8, -1.9], [-0.2, -0.3, -0.1], [-0.1, 0.3, -0.2]],
 "work": [[0.0], [0.0], [0.0], [0.0], [0.0], [0.0], [0.0], [0.0], [38.2], [0.0], [0.0], [0.0], [0.0], [0.0], [0.0], [0.0], [0.0], [0.0], [0.0], [0.0], [0.0], [0.0], [0.0], [0.0]]}

Sum of the work: 38.2 kcal/mol. Energy above the relaxed shape: 39.9 kcal/mol